# Computed conformers (gas phase, atoms numbered as in the SMILES, hydrogens last, from a machine-learned potential, ±0.4 kJ/mol)

## C[S@@](=O)/C(O)=C\C(=O)CB(O)O

| conformer | shape | energy above the lowest (kJ/mol) |
| --- | --- | --- |
| 1 | C1-S2-C4-O5 -101°; S2-C4-O5-H16 -2°; C4-C6-C7-O8 -8°; C6-C7-C9-B10 -137°; C7-C9-B10-O11 -27°; hydrogen bond O5-H···O3 1.68 Å; hydrogen bond O11-H···O8 1.92 Å | 0.0 |
| 2 | C1-S2-C4-O5 -102°; S2-C4-O5-H16 -2°; C4-C6-C7-O8 -6°; C6-C7-C9-B10 142°; C7-C9-B10-O11 27°; hydrogen bond O5-H···O3 1.68 Å; hydrogen bond O11-H···O8 1.91 Å | 0.4 |
| 3 | C1-S2-C4-O5 -103°; S2-C4-O5-H16 -1°; C4-C6-C7-O8 -5°; C6-C7-C9-B10 77°; C7-C9-B10-O11 155°; hydrogen bond O5-H···O3 1.67 Å | 26.4 |

## CC(=O)N[C@@H]1CCC[C@@H](OC(C)=O)N1

| conformer | shape | energy above the lowest (kJ/mol) |
| --- | --- | --- |
| 1 | C1-C2-N4-C5 174°; C2-N4-C5-C6 -91°; C8-C9-O10-C11 -83°; C9-O10-C11-C12 -176°; N4 on C5 equatorial; O10 on C9 axial | 0.0 |
| 2 | C1-C2-N4-C5 -175°; C2-N4-C5-C6 -78°; C8-C9-O10-C11 -167°; C9-O10-C11-C12 179°; N4 on C5 axial; O10 on C9 equatorial | 9.2 |
| 3 | C1-C2-N4-C5 -9°; C2-N4-C5-C6 -103°; C8-C9-O10-C11 -81°; C9-O10-C11-C12 -178°; N4 on C5 equatorial; O10 on C9 axial | 9.2 |
| 4 | C1-C2-N4-C5 178°; C2-N4-C5-C6 -80°; C8-C9-O10-C11 -84°; C9-O10-C11-C12 -180°; N4 on C5 axial; O10 on C9 equatorial | 18.7 |
| 5 | C1-C2-N4-C5 6°; C2-N4-C5-C6 59°; C8-C9-O10-C11 -82°; C9-O10-C11-C12 -178°; N4 on C5 equatorial; O10 on C9 axial | 18.7 |

## COC[C@@H](N)COc1ccccc1

| conformer | shape | energy above the lowest (kJ/mol) |
| --- | --- | --- |
| 1 | C1-O2-C3-C4 175°; O2-C3-C4-N5 -64°; C3-C4-N5-H20 174°; C3-C4-C6-O7 175°; C4-C6-O7-C8 177° | 0.0 |
| 2 | C1-O2-C3-C4 -177°; O2-C3-C4-N5 63°; C3-C4-N5-H20 -49°; C3-C4-C6-O7 67°; C4-C6-O7-C8 180° | 1.8 |
| 3 | C1-O2-C3-C4 -177°; O2-C3-C4-N5 -180°; C3-C4-N5-H20 -177°; C3-C4-C6-O7 -179°; C4-C6-O7-C8 178° | 3.9 |
| 4 | C1-O2-C3-C4 -178°; O2-C3-C4-N5 -56°; C3-C4-N5-H20 46°; C3-C4-C6-O7 59°; C4-C6-O7-C8 79° | 5.5 |
| 5 | C1-O2-C3-C4 77°; O2-C3-C4-N5 59°; C3-C4-N5-H20 -54°; C3-C4-C6-O7 177°; C4-C6-O7-C8 179° | 6.1 |

## Nc1ccc(C(=O)CCC(=O)[C@@H]2CO2)cc1

| conformer | shape | energy above the lowest (kJ/mol) |
| --- | --- | --- |
| 1 | H17-N1-C2-C3 -158°; C4-C5-C6-O7 2°; C5-C6-C8-C9 -179°; C6-C8-C9-C10 68°; C8-C9-C10-O11 32° | 0.0 |
| 2 | H17-N1-C2-C3 158°; C4-C5-C6-O7 1°; C5-C6-C8-C9 178°; C6-C8-C9-C10 179°; C8-C9-C10-O11 5° | 10.2 |
| 3 | H17-N1-C2-C3 24°; C4-C5-C6-O7 -1°; C5-C6-C8-C9 -179°; C6-C8-C9-C10 -178°; C8-C9-C10-O11 -95° | 12.5 |

## CC[C@@]12CCC[C@@H](NN)[C@H]1[C@@H](C)CC2

| conformer | shape | energy above the lowest (kJ/mol) |
| --- | --- | --- |
| 1 | C1-C2-C3-C4 71°; C6-C7-N8-N9 -68°; C7-N8-N9-H28 -33° | 0.0 |
| 2 | C1-C2-C3-C4 74°; C6-C7-N8-N9 -61°; C7-N8-N9-H28 -157° | 5.6 |
| 3 | C1-C2-C3-C4 -67°; C6-C7-N8-N9 -72°; C7-N8-N9-H28 -86°; C2 on C3 axial; C14 on C3 equatorial; N8 on C7 axial; C11 on C10 equatorial | 6.7 |
| 4 | C1-C2-C3-C4 70°; C6-C7-N8-N9 -69°; C7-N8-N9-H28 -174° | 12.3 |

## CC[C@@]12CCC[C@H](NN)[C@@H]1[C@@H](C)CC2

| conformer | shape | energy above the lowest (kJ/mol) |
| --- | --- | --- |
| 1 | C1-C2-C3-C4 61°; C6-C7-N8-N9 174°; C7-N8-N9-H28 -86°; C2 on C3 axial; C14 on C3 equatorial; N8 on C7 equatorial; C11 on C10 axial | 0.0 |
| 2 | C1-C2-C3-C4 -168°; C6-C7-N8-N9 165°; C7-N8-N9-H28 155°; C2 on C3 axial; C14 on C3 equatorial; N8 on C7 equatorial; C11 on C10 axial | 2.4 |
| 3 | C1-C2-C3-C4 60°; C6-C7-N8-N9 62°; C7-N8-N9-H28 153°; C2 on C3 axial; C14 on C3 equatorial; N8 on C7 equatorial; C11 on C10 axial | 3.4 |
| 4 | C1-C2-C3-C4 -172°; C6-C7-N8-N9 61°; C7-N8-N9-H28 153°; C2 on C3 axial; C14 on C3 equatorial; N8 on C7 equatorial; C11 on C10 axial | 6.0 |
| 5 | C1-C2-C3-C4 62°; C6-C7-N8-N9 -46°; C7-N8-N9-H28 -155°; C2 on C3 axial; C14 on C3 equatorial; N8 on C7 equatorial; C11 on C10 axial | 10.0 |